**Computed geometry (isolated molecules, Å, at the energy minimum)**

**COc1cc(/C=N/O)ccn1, C7H8N2O2**

Rotational constants (GHz): 3.503, 0.519, 0.454

19
COc1cc(/C=N/O)ccn1
H -4.1796 -2.6761 1.8351
H -0.9529 1.6614 0.4117
N 1.6711 -0.0930 -0.7356
C 2.6365 2.3177 -1.1406
H 3.3801 1.8657 -0.4882
O 1.3298 2.1788 -0.5869
N -2.6653 -1.8308 1.1677
H -0.4031 -2.5997 0.1665
C -2.1975 -0.6618 0.9565
C -0.3812 0.7799 0.1604
H 1.8339 -2.1441 -0.8099
H 2.6937 1.8450 -2.1179
C -0.8663 -0.4956 0.3718
C -0.0574 -1.5891 0.0171
H 2.7986 3.3869 -1.2223
O -3.9392 -1.7530 1.7272
C 1.1805 -1.3310 -0.5234
C 0.8990 0.9189 -0.3985
H -2.7809 0.2198 1.2093

**COc1cc(/C=N\O)ccn1, C7H8N2O2**

Rotational constants (GHz): 3.419, 0.578, 0.496

19
COc1cc(/C=N\O)ccn1
H -1.0638 -1.5725 -0.8659
H -0.7052 2.0804 1.3888
C 2.8573 -1.7417 -1.4008
H 3.1743 -0.8430 -1.9247
N -3.4440 0.9356 0.9402
C 0.8967 -0.7534 -0.5592
H 3.3452 -1.7722 -0.4294
C -0.2912 1.2607 0.8317
H -3.6763 2.4879 1.9156
H -3.0331 -0.6782 -0.0951
C -2.5737 0.1764 0.3867
N 1.6757 0.1832 -0.0542
H 1.7291 1.9268 1.0331
O -2.8949 2.0495 1.5719
O 1.4391 -1.7681 -1.2559
H 3.1006 -2.6267 -1.9786
C -1.1102 0.2545 0.2865
C -0.4959 -0.7687 -0.4202
C 1.0701 1.1695 0.6297

**COc1cc(/C=N/O)cnn1, C6H7N3O2**

Rotational constants (GHz): 3.621, 0.523, 0.458

18
COc1cc(/C=N/O)cnn1
H 3.0787 2.6439 -2.0465
H 3.4989 1.0263 -1.4121
C -0.3366 0.3997 -0.5833
N 1.3649 -0.7086 1.2859
N -2.6780 -1.7436 1.1395
C 0.0936 -1.0430 1.2482
O -4.0353 -1.9665 0.9430
C -0.8260 -0.5105 0.3157
H 3.1186 2.3361 -0.2861
C -2.2350 -0.8963 0.2928
H -0.2272 -1.7645 1.9847
N 1.8473 0.1872 0.4017
H -4.2474 -2.6085 1.6246
C 1.0310 0.7122 -0.4868
O 1.5029 1.6037 -1.3687
H -2.8956 -0.4552 -0.4494
H -0.9489 0.8702 -1.3394
C 2.8940 1.9172 -1.2636

**COc1cc(/C=N\O)nnc1S(N)(=O)=O, C6H8N4O4S**

Rotational constants (GHz): 1.082, 0.338, 0.272

23
COc1cc(/C=N\O)nnc1S(N)(=O)=O
N -1.1700 -1.3809 -0.8071
O 0.7143 -0.0929 -3.4716
O 0.8960 1.5325 -0.8510
C -0.4978 -0.3165 -1.1992
N -1.1575 -1.7552 0.4678
H -2.4864 -1.0194 -3.2354
S -0.5926 0.0877 -2.9395
N -1.5422 -1.0500 -3.5940
C -0.4502 -1.0364 1.3489
C 0.2645 0.4849 -0.3275
O -1.2884 1.3251 -3.0327
H 1.0452 -0.0177 4.6532
H 2.4680 1.7310 0.4891
H -1.1836 -2.4864 2.7649
C -0.5585 -1.6063 2.7011
H 2.1141 3.1041 -0.5862
O 0.7608 -0.1221 3.7422
C 1.6796 2.3284 0.0322
N -0.0481 -1.2567 3.8210
H 1.0540 2.7744 0.8048
H 0.8353 0.6438 1.7470
C 0.2853 0.1036 0.9993
H -1.1418 -1.9753 -3.5272

**COc1cc(/C=N\c2ccc[nH]2)cc([C@H](OC)C2CCSCC2)c1, C19H24N2O2S**

Rotational constants (GHz): 0.225, 0.203, 0.149

48
COc1cc(/C=N\c2ccc[nH]2)cc([C@H](OC)C2CCSCC2)c1
C -1.1289 -0.3102 -1.8560
H 2.8741 0.4306 -2.3783
C 2.4230 -0.7716 1.7972
H 2.4029 1.3631 -3.8161
C 1.4249 0.5923 0.0728
H -1.0754 1.8300 -1.7243
C 2.4111 1.6972 2.0833
H -1.5022 -0.2972 -2.8873
C -1.9728 2.0050 2.4703
C 2.0686 0.4777 1.3092
C 2.1599 -4.2781 0.9251
C -1.8166 3.3615 2.6507
H 2.9329 -0.8806 2.7450
H -1.3850 -2.4394 -1.6501
C -1.7301 -1.5262 -1.1537
H -2.9084 1.4762 2.4114
C -3.0507 1.2009 -1.1914
H 2.6515 -4.3063 -0.0489
N -0.4789 3.6258 2.6643
H -0.0407 4.5166 2.8091
H -1.1896 1.0253 -0.1598
H 1.2236 -2.6838 -0.7442
C -1.5430 1.0000 -1.1912
H 1.1699 1.5684 -0.3156
C 2.1675 0.4937 -3.2092
H 0.5947 -1.3724 -2.5440
H 1.0808 -4.3700 0.7898
C 0.3933 -0.4461 -1.9854
S -3.9278 -0.0883 -0.2782
H -3.3105 2.1367 -0.6980
C 1.1169 -0.5458 -0.6570
N 1.6163 2.5897 2.5408
H -3.6245 -1.4914 -2.1958
C 2.1089 -1.9190 1.0669
O 0.8410 0.6550 -2.7521
H -3.6598 -2.3878 -0.6781
H -2.5433 4.1448 2.7674
H -1.3840 -1.5651 -0.1185
C -0.6806 1.4364 2.3577
C 1.4604 -1.8070 -0.1588
O 2.4867 -3.0963 1.6300
H 2.2602 -0.4093 -3.8208
C -3.2517 -1.5053 -1.1692
C 0.2353 2.4703 2.4727
H 3.4684 1.8668 2.2720
H 2.5197 -5.0991 1.5357
H -3.4408 1.2367 -2.2111
H -0.4469 0.3956 2.2217

**COc1cc(C=O)cc(/C=N/O)c1, C9H9NO3**

Rotational constants (GHz): 1.089, 0.475, 0.331

22
COc1cc(C=O)cc(/C=N/O)c1
O 1.7668 -2.0000 0.5545
H -1.5652 1.8505 -0.6194
C 0.1850 1.4194 -2.5977
C 1.0286 -0.3257 -1.0393
C -0.0418 -0.6386 1.0999
H -0.5733 2.2099 -2.7333
O 0.9990 1.1848 -3.4617
C -0.9445 0.3773 0.8273
C 0.1116 0.7002 -1.3078
C -1.9538 0.7071 1.8340
H -0.0823 -1.1794 2.0358
H 3.3136 -3.1971 0.1074
H 2.3350 -2.7323 -1.3024
H 1.7685 -0.5590 -1.7892
H -4.2291 2.4981 2.4469
C -0.8650 1.0570 -0.3972
H 3.4555 -1.5586 -0.5686
C 2.7734 -2.3851 -0.3661
C 0.9466 -0.9931 0.1706
O -3.6566 1.7767 2.7165
H -1.9746 0.1458 2.7648
N -2.7973 1.6424 1.6250